Conformers of CC(C)OB(OC(=O)O)[C@H]1CCCN(/C=N/O)[C@@H]1Sc1ncns1 (computed, isolated molecules, atoms numbered as in the SMILES, hydrogens last, ±0.1 kcal/mol)

conformer,shape,energy above the lowest (kcal/mol)
1,C1-C2-O4-B5 -89°; C2-O4-B5-O6 1°; O4-B5-O6-C7 162°; B5-O6-C7-O8 -23°; O6-C7-O9-H32 178°,0.00
2,C1-C2-O4-B5 -149°; C2-O4-B5-O6 -2°; O4-B5-O6-C7 159°; B5-O6-C7-O8 -28°; O6-C7-O9-H32 -3°,0.74
3,C1-C2-O4-B5 85°; C2-O4-B5-O6 2°; O4-B5-O6-C7 166°; B5-O6-C7-O8 139°; O6-C7-O9-H32 -178°,0.76
4,C1-C2-O4-B5 -30°; C2-O4-B5-O6 7°; O4-B5-O6-C7 -66°; B5-O6-C7-O8 -6°; O6-C7-O9-H32 178°,6.67